# Deprotonation enthalpies (computed, gas phase, 298.15 K, from a machine-learned potential, ±0.5 kcal/mol)

## CNc1csc(NN)c1

ion formed,atom,deprotonation enthalpy (kcal/mol)
CNc1csc([N-]N)c1,N,358.4
C[N-]c1csc(NN)c1,N,365.2
CNc1csc(N[NH-])c1,N,378.2

## CNc1cscc1C

ion formed,atom,deprotonation enthalpy (kcal/mol)
C[N-]c1cscc1C,N,365.7